Geometry and vibrations, computed (gas phase, Å, at the energy minimum)

**N[C@@H]1CCC[C@H](C(=O)O)N1, C6H12N2O2**

22
N[C@@H]1CCC[C@H](C(=O)O)N1 C6H12N2O2
H -1.8976 0.6039 1.9735
H 0.4792 -1.9032 0.5438
H -0.4195 -0.2839 2.2986
C 1.0427 0.7458 0.1523
H -0.8013 1.8400 0.1416
C -1.3709 -0.8418 0.4516
H 1.4547 -0.6933 -1.2421
H -1.9253 -1.6717 0.8925
H -0.7317 -3.1955 -0.9314
O 1.3409 2.0137 -1.8714
H 1.7574 0.3764 0.8956
H 0.1516 2.0331 1.6113
O 2.4687 2.6638 -0.0629
C -0.1846 1.3085 0.8713
N 0.6359 -0.2819 -0.8057
C -1.0026 0.1941 1.5063
C 1.7135 1.8943 -0.5876
H -2.0029 -0.3874 -0.3167
H 0.7463 1.2632 -2.0479
H -0.9960 -1.9538 -1.9602
N -0.3378 -2.3372 -1.2925
C -0.1206 -1.3870 -0.2200

Harmonic vibrations (cm^-1): 78, 110, 153, 192, 257, 283, 323, 365, 372, 432, 501, 520, 613, 654, 734, 762, 828, 855, 880, 890, 920, 937, 959, 1007, 1060, 1079, 1140, 1152, 1158, 1188, 1216, 1251, 1268, 1300, 1313, 1347, 1366, 1371, 1386, 1400, 1417, 1431, 1478, 1489, 1492, 1503, 1649, 1846, 2958, 3014, 3027, 3030, 3040, 3086, 3092, 3110, 3492, 3498, 3593, 3601
Zero-point energy: 120.7 kcal/mol
Entropy at 298.15 K (vibrations below 60 cm^-1 counted as 60): 395.3 J/(mol K)
Rotational constants (GHz): 2.272, 0.930, 0.736

**C[C@@H]1CCN[C@@H](C(=O)Oc2cccnc2)[C@@H]1CO, C13H18N2O3**

36
C[C@@H]1CCN[C@@H](C(=O)Oc2cccnc2)[C@@H]1CO C13H18N2O3
C 3.9262 -2.3943 3.1065
H 4.8587 -2.7177 3.5489
C -2.9382 1.5626 -0.6596
H -0.7833 3.7296 -1.5987
C 2.4878 -2.5333 1.3465
C 0.1024 -0.0678 1.0187
C -0.5267 0.3967 -2.5347
H 2.2413 -2.9578 0.3817
H -0.0017 3.0712 -3.0361
H 0.2765 0.5163 -3.2646
O 0.4315 -1.3689 1.2703
H -3.4836 1.4674 0.2882
H -1.1925 2.1156 0.3897
C 1.6191 -1.6304 1.9407
C -0.5036 1.5773 -1.5626
N -1.3669 -1.0470 -0.7580
O -3.4706 0.6754 -1.6240
H -1.4719 0.3879 -3.0772
H -1.7341 2.8536 -2.8049
H 0.6679 -0.9769 -1.3844
O 0.7534 0.8664 1.3882
C -0.3473 -0.9230 -1.8049
C -0.7742 2.8859 -2.2898
H 0.5045 1.6294 -1.1380
H -0.4631 -1.7627 -2.4884
C -1.2226 -0.0084 0.2581
C 3.1110 -1.4840 3.7694
H -3.1135 2.5718 -1.0292
H -3.0543 -0.1837 -1.4630
H -1.3013 -1.9561 -0.3206
H 3.4048 -1.0931 4.7322
H 1.2564 -0.3815 3.6519
H -1.9900 -0.1827 1.0199
N 3.6288 -2.9203 1.9162
C 1.9202 -1.0872 3.1778
C -1.4510 1.3696 -0.3664

Harmonic vibrations (cm^-1): 23, 31, 59, 68, 102, 109, 146, 173, 225, 235, 256, 268, 295, 316, 341, 384, 395, 416, 429, 486, 497, 508, 563, 593, 617, 643, 656, 717, 732, 775, 798, 816, 845, 857, 877, 902, 924, 934, 955, 967, 981, 988, 1000, 1023, 1041, 1048, 1060, 1075, 1097, 1125, 1132, 1156, 1175, 1192, 1202, 1214, 1222, 1240, 1260, 1270, 1274, 1303, 1320, 1348, 1355, 1357, 1365, 1390, 1397, 1410, 1416, 1419, 1462, 1481, 1492, 1497, 1503, 1509, 1511, 1518, 1533, 1629, 1635, 1813, 2954, 2976, 3016, 3022, 3031, 3045, 3050, 3092, 3092, 3103, 3106, 3114, 3178, 3183, 3208, 3228, 3541, 3660
Zero-point energy: 191.5 kcal/mol
Entropy at 298.15 K (vibrations below 60 cm^-1 counted as 60): 535.4 J/(mol K)
Rotational constants (GHz): 1.052, 0.209, 0.205

**C[C@@H]1CCN[C@@H](C(=O)Oc2cccnc2)[C@H]1CO, C13H18N2O3**

36
C[C@@H]1CCN[C@@H](C(=O)Oc2cccnc2)[C@H]1CO C13H18N2O3
C 3.8403 0.2812 -3.8179
H 0.5405 -2.4920 0.7214
H 4.4632 0.5498 -4.6603
H 1.0498 -0.6399 2.0518
H -1.5772 -2.9701 -0.1296
O -0.6554 2.6879 1.5510
H -1.1550 1.8723 3.3049
H -2.8654 -1.7109 1.5264
H 4.2571 -0.7344 -0.7548
C 0.8856 0.0750 0.0931
H 0.6045 0.0143 -2.8503
H -0.1311 2.4636 0.7749
C -2.1392 0.2518 1.0322
O 1.6738 -0.8317 -0.5445
H -3.1090 1.9947 1.8820
H -1.8847 0.8055 0.1231
C -0.5083 1.6242 2.4648
O 0.7861 1.2136 -0.2813
H 0.5170 1.5794 2.8537
C -3.3199 0.9438 1.6984
C 2.4545 0.3375 -3.9227
C -2.5040 -1.1798 0.6418
C -0.9068 0.2367 1.9420
C 3.7395 -0.4282 -1.6546
H -4.2044 0.8792 1.0642
H -1.0174 -1.4766 -0.8833
H 1.9906 0.6499 -4.8464
H -3.5576 0.4614 2.6492
H -3.3150 -1.1658 -0.0890
C 0.2394 -0.5735 1.3191
N 4.4827 -0.0962 -2.7110
C 1.6838 -0.0137 -2.8246
N -0.2279 -1.9243 1.0509
C 2.3548 -0.3994 -1.6780
C -1.3147 -1.9332 0.0754
H -1.1703 -0.3521 2.8279

Harmonic vibrations (cm^-1): 18, 31, 46, 74, 87, 130, 151, 191, 205, 229, 243, 272, 295, 310, 344, 380, 401, 415, 426, 478, 485, 515, 546, 586, 602, 614, 641, 674, 717, 784, 795, 813, 828, 861, 872, 909, 921, 935, 954, 966, 970, 992, 1000, 1012, 1041, 1059, 1061, 1093, 1122, 1128, 1150, 1158, 1171, 1184, 1202, 1214, 1225, 1240, 1250, 1268, 1275, 1298, 1322, 1332, 1343, 1354, 1368, 1384, 1392, 1407, 1412, 1420, 1462, 1466, 1484, 1499, 1502, 1510, 1511, 1515, 1524, 1631, 1635, 1791, 2925, 2982, 3012, 3026, 3026, 3030, 3036, 3080, 3091, 3094, 3097, 3133, 3182, 3185, 3204, 3218, 3548, 3772
Zero-point energy: 191.2 kcal/mol
Entropy at 298.15 K (vibrations below 60 cm^-1 counted as 60): 535.8 J/(mol K)
Rotational constants (GHz): 0.875, 0.233, 0.217